Calculated positions (Å), a relaxed molecule. Atoms in no particular order

| atom | x (Å) | y (Å) | z (Å) |
| --- | --- | --- | --- |
| O1 | 0.595 | 2.829 | -0.557 |
| O2 | 1.009 | 1.624 | 1.203 |
| H3 | -1.445 | 1.377 | -0.587 |
| S4 | 0.368 | -2.194 | -0.919 |
| H5 | -0.825 | -2.792 | -0.826 |
| N6 | 0.447 | 1.847 | 0.149 |
| C7 | 0.195 | -1.199 | 0.578 |
| C8 | -0.537 | 0.817 | -0.396 |
| H9 | -0.087 | 0.473 | -1.329 |
| H10 | 1.176 | -0.773 | 0.777 |
| O11 | -0.795 | -0.186 | 0.496 |
| H12 | -0.102 | -1.824 | 1.411 |

Bonds of each atom but hydrogen, with their lengths:
O1: N6 1.218
O2: N6 1.215
S4: H5 1.338, C7 1.806
N6: O1 1.218, O2 1.215, C8 1.525
C7: S4 1.806, H10 1.088, O11 1.419, H12 1.083
C8: H3 1.084, N6 1.525, H9 1.091, O11 1.367
O11: C7 1.419, C8 1.367

Double bond: O2=N6

SMILES: O=[N+]([O-])COCS

Atoms in the order of the SMILES: O2, N6, O1, C8, O11, C7, S4